Computed forces (±0.9 kJ/mol/Å), one bond to hydrogen stretched or pressed. Atoms in the order of the SMILES, hydrogens last

molecule               bond    relaxed length (Å)  length (Å)  force on H, away from its neighbour (kJ/mol/Å)  energy above the relaxed shape (kJ/mol)
CC(=O)O[C@H](C=O)CCCO  C8–H18  1.093               1.421       -418.5                                          93.2